## Conformers of CS(=O)(=O)c1ccc2ccc(C(=O)O)cc2n1 (computed, gas phase, atoms numbered as in the SMILES, hydrogens last, ±0.1 kcal/mol)

conformer: shape | energy above the lowest (kcal/mol)
- 1: C1-S2-C5-C6 -146°; C10-C11-C12-O13 1°; C11-C12-O14-H25 180° | 0.00
- 2: C1-S2-C5-C6 180°; C10-C11-C12-O13 1°; C11-C12-O14-H25 180° | 0.11
- 3: C1-S2-C5-C6 -148°; C10-C11-C12-O13 -180°; C11-C12-O14-H25 -180° | 0.41
- 4: C1-S2-C5-C6 -180°; C10-C11-C12-O13 -180°; C11-C12-O14-H25 180° | 0.47